Calculated heats of reaction (isolated molecules, 298.15 K, machine-learned potential, ±0.6 kcal/mol)

reaction: type; heat of reaction (kcal/mol); Gibbs energy of reaction (kcal/mol)
O=P(O)(O)C=CCF + O (water) → O=P(O)(O)C(O)CCF: addition of water to the C=C bond; -7.6; 4.6
O=P(O)(O)C=CCF + BrBr (bromine) → O=P(O)(O)C(Br)C(Br)CF: addition of bromine to the C=C bond; -24.6; -12.3
O=P(O)(O)C=CCS + Br (hydrogen bromide) → O=P(O)(O)CC(Br)CS: addition of hydrogen bromide to the C=C bond; -18.0; -6.9
O=P(O)(O)C=CCS + C=CC=C (1,3-butadiene) → O=P(O)(O)C1CC=CCC1CS: Diels-Alder reaction with 1,3-butadiene; -41.2; -25.3
O=S(=O)(O)OC=CCO + O (water) → O=S(=O)(O)O + OC=CCO: hydrolysis of the sulfonate or sulfate; 1.0; -0.7
O=S(=O)(O)OC=CCO + O (water) → O=S(=O)(O)OC(O)CCO: addition of water to the C=C bond; -20.3; -7.9
O=[N+]([O-])C=CCC1CC1 + Cl (hydrogen chloride) → O=[N+]([O-])C(Cl)CCC1CC1: addition of hydrogen chloride to the C=C bond; -11.2; -0.2
O=[N+]([O-])C=CCC1CC1 + Cl (hydrogen chloride) → O=[N+]([O-])CC(Cl)CC1CC1: addition of hydrogen chloride to the C=C bond; -14.6; -3.6